Distorted molecules: calculated forces (eV/Å, ±0.009) and positions (Å); atoms in the order of the SMILES, hydrogens last

CC[C@@H](Br)CCCO

Energy above the relaxed shape: 0.36 eV

atom  Fx (eV/Å)  Fy (eV/Å)  Fz (eV/Å)  x (Å)  y (Å)  z (Å)
C1    -0.57      -0.89      1.06       -2.32  1.04   1.66
C2    2.20       0.23       -0.23      -0.97  0.42   1.70
C3    -0.87      -0.21      1.54       -0.22  0.49   0.32
Br4   -0.07      -0.31      0.11       0.10   2.37   -0.20
C5    0.95       -1.24      -1.31      1.06   -0.28  0.39
C6    -2.40      2.68       0.11       1.86   -0.34  -0.96
C7    1.95       -1.15      1.40       0.97   -0.76  -2.15
O8    -0.24      0.04       -0.19      0.43   -2.03  -1.80
H9    0.10       1.24       -0.18      -2.30  2.07   1.42
H10   -0.19      -0.29      -0.36      -2.97  0.56   0.96
H11   -0.20      0.26       -0.10      -2.76  0.91   2.65
H12   -0.88      -0.35      -0.69      -0.28  0.91   2.46
H13   0.03       0.36       -0.36      -1.03  -0.64  2.01
H14   0.03       0.01       -0.44      -0.90  0.09   -0.41
H15   0.04       0.96       0.05       0.82   -1.35  0.64
H16   -0.09      -0.01      0.15       1.73   0.13   1.15
H17   -0.30      -0.72      0.07       2.26   0.68   -1.18
H18   1.54       -1.51      0.12       2.68   -0.96  -0.86
H19   0.11       -0.15      -0.59      1.63   -0.83  -3.00
H20   -1.17      1.00       -0.16      0.23   -0.04  -2.36
H21   0.04       0.04       -0.01      -0.12  -2.35  -2.52

FC(F)CCCOC(F)(F)F

Energy above the relaxed shape: 5.28 eV

atom  Fx (eV/Å)  Fy (eV/Å)  Fz (eV/Å)  x (Å)  y (Å)  z (Å)
F1    2.00       -4.13      -1.82      1.14   -1.11  -2.99
C2    -4.17      2.97       -0.01      0.67   0.00   -2.64
F3    2.86       2.14       -1.07      1.25   1.00   -3.25
C4    -2.15      2.23       2.91       0.58   0.10   -1.24
C5    -1.49      0.94       3.62       -0.26  -0.99  -0.66
C6    9.99       -9.90      -7.72      -0.34  -0.59  1.19
O7    -2.92      7.03       -3.64      -0.71  0.58   1.34
C8    -0.29      6.41       8.71       -0.72  0.90   2.52
F9    0.34       -2.96      -1.42      -1.29  2.21   2.77
F10   -0.80      -1.21      -1.48      0.49   1.12   3.18
F11   -0.51      -0.18      1.08       -1.39  0.02   3.24
H12   -2.39      -1.04      -1.59      -0.32  0.20   -2.91
H13   4.43       -0.55      2.07       1.52   0.05   -0.93
H14   0.10       -1.91      -1.13      0.26   1.15   -0.85
H15   -0.52      1.75       0.01       0.06   -2.08  -0.75
H16   0.95       -0.92      -0.24      -1.34  -0.76  -0.87
H17   -2.83      -1.58      1.91       -0.70  -1.51  1.40
H18   -2.62      0.90       -0.18      0.85   -0.78  1.41

[C-]#[N+]Cc1ccc(OC)cc1

Energy above the relaxed shape: 0.45 eV

atom  Fx (eV/Å)  Fy (eV/Å)  Fz (eV/Å)  x (Å)  y (Å)  z (Å)
C1    3.69       -0.28      -3.31      0.93   0.71   -4.34
N2    -4.36      0.60       3.76       0.10   0.76   -3.58
C3    -0.56      -1.10      -0.82      -1.00  0.89   -2.64
C4    0.71       -1.96      1.22       -0.58  0.60   -1.24
C5    0.19       -0.89      0.59       -0.28  1.62   -0.33
C6    -0.49      -1.53      -0.75      0.15   1.35   0.97
C7    -0.18      1.07       -2.67      0.28   0.01   1.42
O8    0.64       -0.12      2.39       0.69   -0.18  2.64
C9    1.46       -1.03      -1.85      0.88   -1.50  3.12
C10   -0.67      -0.46      -0.12      0.06   -1.02  0.49
C11   -0.30      1.64       -0.49      -0.39  -0.76  -0.80
H12   0.91       0.79       0.37       -1.81  0.17   -2.97
H13   0.12       0.22       -0.33      -1.43  1.88   -2.68
H14   -0.05      0.76       -0.20      -0.39  2.63   -0.64
H15   0.15       0.64       0.51       0.37   2.13   1.65
H16   -1.33      0.92       1.07       1.69   -2.05  2.48
H17   -0.19      -0.12      0.16       -0.04  -2.07  3.04
H18   -0.09      0.32       0.17       1.24   -1.47  4.14
H19   0.16       0.15       -0.15      0.11   -2.06  0.83
H20   0.21       0.36       0.46       -0.62  -1.58  -1.50

CCC=S

Energy above the relaxed shape: 0.19 eV

atom  Fx (eV/Å)  Fy (eV/Å)  Fz (eV/Å)  x (Å)  y (Å)  z (Å)
C1    0.97       1.23       -1.47      0.32   0.76   0.84
C2    2.80       -0.52      0.27       0.39   -0.45  -0.10
C3    -2.35      -0.07      -0.07      -0.82  -0.62  -0.88
S4    0.04       -0.13      0.50       -0.98  -0.46  -2.49
H5    -0.78      -0.02      0.62       -0.50  0.71   1.50
H6    -0.16      -0.22      0.03       1.25   0.87   1.40
H7    -0.16      -0.98      0.67       0.25   1.71   0.22
H8    -0.29      0.67       -0.48      0.58   -1.37  0.51
H9    -1.10      -0.08      0.87       1.28   -0.35  -0.80
H10   1.03       0.13       -0.94      -1.75  -0.81  -0.24

COC/C=C(/c1ccc(C)cc1)C1CC1

Energy above the relaxed shape: 9.71 eV

atom  Fx (eV/Å)  Fy (eV/Å)  Fz (eV/Å)  x (Å)  y (Å)  z (Å)
C1    -1.73      -5.55      0.88       -3.24  1.99   -1.68
O2    0.80       0.56       3.42       -3.04  2.71   -0.58
C3    -1.76      -1.42      6.24       -2.58  1.89   0.47
C4    -6.03      4.13       -1.56      -1.08  1.44   0.47
C5    1.24       -3.78      -0.57      -0.71  0.23   0.63
C6    9.55       -1.05      -1.04      0.64   -0.06  0.36
C7    -5.46      7.98       -6.96      1.59   -0.92  1.18
C8    6.19       -6.13      5.47       2.79   -1.06  0.77
C9    0.89       7.10       -5.81      3.57   -0.54  -0.13
C10   -0.94      -8.15      5.61       5.03   -0.54  -0.31
C11   -5.73      -12.14     13.48      2.86   0.54   -1.07
C12   -5.98      2.83       -1.45      1.56   0.54   -0.72
C13   -0.51      2.92       0.35       -1.53  -0.97  1.03
C14   -4.99      1.73       1.50       -2.60  -1.55  0.07
C15   4.87       -6.73      1.44       -1.44  -2.24  0.36
H16   1.84       2.24       -0.29      -4.05  1.05   -1.50
H17   -1.15      2.05       -2.75      -3.66  2.57   -2.38
H18   0.78       -0.38      -0.83      -2.34  1.49   -1.97
H19   1.26       2.55       -1.70      -3.26  0.90   0.79
H20   0.57       -1.20      -3.53      -2.75  2.52   1.62
H21   2.55       0.77       -0.31      -0.70  2.31   0.04
H22   -4.37      -5.79      6.40       1.00   -1.43  1.67
H23   -0.68      1.81       -2.45      3.33   -1.84  1.60
H24   -1.04      0.54       -1.34      5.63   -0.62  0.67
H25   2.38       4.47       -4.24      5.51   -0.02  -0.96
H26   -0.01      1.24       0.53       5.23   -1.61  -0.72
H27   6.68       7.36       -9.22      3.32   1.02   -1.64
H28   0.75       -0.63      1.08       0.92   1.18   -1.44
H29   -0.62      -0.95      -0.13      -1.71  -0.83  2.09
H30   1.94       0.39       -1.63      -3.58  -1.81  0.67
H31   0.11       -0.05      0.47       -2.76  -1.10  -0.91
H32   -0.92      0.73       0.73       -0.65  -2.46  -0.41
H33   -0.49      2.55       -1.82      -1.42  -3.24  1.09

C[S@@](=O)[C@H]1C[C@H]1c1ccc(F)cc1

Energy above the relaxed shape: 0.44 eV

atom  Fx (eV/Å)  Fy (eV/Å)  Fz (eV/Å)  x (Å)  y (Å)  z (Å)
C1    -0.29      1.55       -1.29      -3.30  -0.26  1.43
S2    0.63       0.99       1.96       -1.84  -0.65  0.45
O3    -0.80      -1.45      -2.05      -2.34  -1.39  -0.68
C4    -0.21      0.55       0.24       -1.49  0.99   -0.09
C5    -1.27      1.61       -1.00      -0.58  1.82   0.81
C6    0.38       -0.22      -0.13      -0.09  1.33   -0.51
C7    -0.29      1.00       0.13       0.98   0.28   -0.53
C8    0.72       -1.16      -0.77      2.11   0.43   0.28
C9    -3.08      -0.22      -1.27      3.17   -0.51  0.20
C10   -0.79      1.34       -0.61      3.00   -1.61  -0.64
F11   0.07       -0.60      -0.15      4.00   -2.48  -0.70
C12   2.02       1.30       2.72       1.86   -1.74  -1.50
C13   -0.40      -0.66      -0.59      0.87   -0.79  -1.41
H14   -0.21      -0.98      0.64       -3.71  -1.17  1.77
H15   -0.15      -0.24      -0.11      -3.05  0.44   2.24
H16   0.84       -0.18      0.70       -4.07  0.17   0.72
H17   0.40       -0.18      0.31       -2.33  1.46   -0.62
H18   0.23       -0.61      -0.15      -0.87  2.87   0.92
H19   0.49       -0.72      0.68       -0.24  1.40   1.71
H20   0.10       -0.36      0.49       -0.06  2.07   -1.33
H21   -0.18      0.33       0.20       2.23   1.27   0.93
H22   1.77       0.06       1.05       3.99   -0.41  0.83
H23   -0.30      -1.59      -1.37      1.82   -2.59  -2.08
H24   0.34       0.42       0.39       -0.03  -0.96  -2.02